## Reaction enthalpies from bond strengths (computed, isolated molecules, 298.15 K, bond dissociation enthalpies in kcal/mol, machine-learned potential, ±0.6 kcal/mol)

COC(=O)c1ccc2cc(NC(C)=O)oc2c1 + hydrogen, [H][H] → methane, C + COC(=O)c1ccc2cc(NC=O)oc2c1: ΔH -6.0 kcal/mol
  broken: C-C in COC(=O)c1ccc2cc(NC(C)=O)oc2c1 90.0, H-H in hydrogen, [H][H] 104.1
  formed: C-H in methane, C 104.7, C-H in COC(=O)c1ccc2cc(NC=O)oc2c1 95.4